## Bonds broken and formed (calculated, isolated molecules, 298.15 K, bond dissociation enthalpies in kcal/mol, ±0.5 kcal/mol)

COCC(CN)Cc1ccc(F)cc1 + hydrogen sulfide (S) → Fc1ccc(CS)cc1 + COCCCN
Broken: C-C in COCC(CN)Cc1ccc(F)cc1 79.2, S-H in hydrogen sulfide (S) 90.9
Formed: C-S in Fc1ccc(CS)cc1 62.3, C-H in COCCCN 100.7
ΔH = 170.1 - 163.0 = 7.1 kcal/mol

COCCC(CN)COC + chlorine (ClCl) → COCCCl + COCC(Cl)CN
Broken: C-C in COCCC(CN)COC 90.9, Cl-Cl in chlorine (ClCl) 57.8
Formed: C-Cl in COCCCl 84.8, C-Cl in COCC(Cl)CN 87.1
ΔH = 148.7 - 171.9 = -23.2 kcal/mol

COCCCCN + ammonia (N) → NCCCCN + methanol (CO)
Broken: C-O in COCCCCN 86.0, N-H in ammonia (N) 107.2
Formed: C-N in NCCCCN 85.2, O-H in methanol (CO) 104.7
ΔH = 193.2 - 189.9 = 3.3 kcal/mol